# Bonds broken and formed (computed, isolated molecules, 298.15 K, bond dissociation enthalpies in kcal/mol, ±0.6 kcal/mol)

CSc1ccc2c(SC)c[nH]c2c1 + [H][H] → C + CSc1c[nH]c2cc(S)ccc12; broken C-S in CSc1ccc2c(SC)c[nH]c2c1 64.9, H-H in [H][H] 104.1; formed C-H in C 104.7, S-H in CSc1c[nH]c2cc(S)ccc12 78.0; ΔH 169.0 - 182.7 = -13.7 kcal/mol

Cc1c[nH]c2cc(-c3ccccc3)ccc12 + F → Fc1ccccc1 + Cc1c[nH]c2ccccc12; broken C-C in Cc1c[nH]c2cc(-c3ccccc3)ccc12 118.2, F-H in F 136.3; formed C-F in Fc1ccccc1 126.6, C-H in Cc1c[nH]c2ccccc12 112.9; ΔH 254.5 - 239.5 = 15.0 kcal/mol